# Geometry of CN(c1ncns1)[C@@H]1CC[C@H]2CC[C@@H](Br)C[C@@H]2O1, C12H18BrN3OS, calculated (gas phase, Å, at the energy minimum)

36
CN(c1ncns1)[C@@H]1CC[C@H]2CC[C@@H](Br)C[C@@H]2O1 C12H18BrN3OS
C 2.678 -1.526 -1.728
C -2.503 -0.087 2.323
H 2.520 -1.126 0.392
C -1.922 0.562 -0.480
H -2.752 0.100 3.360
H -0.367 1.716 0.426
H 1.272 0.675 -0.734
O 0.055 -0.285 0.618
H 1.386 -2.321 -0.238
Br 3.838 0.044 -1.992
C -0.054 2.096 4.865
H 2.406 -1.757 -3.849
C -0.897 0.772 0.621
C -1.206 0.481 -1.826
H 1.175 0.319 -3.251
H -3.391 0.057 1.712
C 0.712 -0.652 -3.061
C 1.873 -1.364 -0.450
N -1.013 1.405 4.188
C 1.794 -1.721 -2.950
C -0.114 -0.580 -1.783
C -0.702 1.413 2.912
H 1.318 -2.702 -2.839
H -2.148 -1.113 2.216
H -0.583 -1.557 -1.607
N 0.967 2.624 4.240
H -2.646 1.378 -0.463
C 0.798 -0.308 -0.594
H 3.391 -2.339 -1.631
H -0.752 1.449 -2.061
H 0.064 -0.869 -3.912
H -2.454 -0.372 -0.296
H -1.920 0.263 -2.622
H -0.139 2.209 5.935
N -1.471 0.865 1.930
S 0.791 2.252 2.631

Rotational constants (GHz): 0.516, 0.168, 0.137